Reaction energies (computed, gas phase, 298.15 K, ±0.8 kcal/mol):

reaction	ΔH (kcal/mol)
CC(=O)OCOS(=O)(=O)c1ccccc1 + ClCl = CC(=O)OC(Cl)OS(=O)(=O)c1ccccc1 + Cl	-26.3
CC(=O)OCOS(=O)(=O)c1ccccc1 + ClCl = CC(=O)OCOS(=O)(=O)c1ccccc1Cl + Cl	-23.9
CCOS(=O)(=O)c1ccccc1 + O[N+](=O)[O-] = CCOS(=O)(=O)c1ccc([N+](=O)[O-])cc1 + O	-27.7
CCOS(=O)(=O)c1ccccc1 + ClCl = O=S(=O)(OCCCl)c1ccccc1 + Cl	-26.5
COC(=O)COS(=O)(=O)c1ccccc1 + C = COC(C)=O + COS(=O)(=O)c1ccccc1	0.6
COC(=O)COS(=O)(=O)c1ccccc1 + O = COC(=O)CO + O=S(=O)(O)c1ccccc1	0.8
COC(=O)c1cccc(S(=O)(=O)OC)c1 + O[N+](=O)[O-] = COC(=O)c1ccc([N+](=O)[O-])c(S(=O)(=O)OC)c1 + O	-21.0
COC(=O)c1cccc(S(=O)(=O)OC)c1 + C = COC=O + COS(=O)(=O)c1cccc(C)c1	7.8
COCc1cccc(S(=O)(=O)OC)c1 + ClCl = COC(Cl)c1cccc(S(=O)(=O)OC)c1 + Cl	-32.3
COCc1cccc(S(=O)(=O)OC)c1 + ClCl = COS(=O)(=O)c1cccc(COCCl)c1 + Cl	-30.8
COS(=O)(=O)c1cccc(-c2ccc(N)cc2)c1 + O[N+](=O)[O-] = COS(=O)(=O)c1cc(-c2ccc(N)cc2)cc([N+](=O)[O-])c1 + O	-27.7
COS(=O)(=O)c1cccc(-c2ccc(N)cc2)c1 + ClCl = COS(=O)(=O)c1cc(-c2ccc(N)cc2)ccc1Cl + Cl	-25.1